Isomers, calculated (gas phase, 298.15 K):

C10H13N5OS (±3 kJ/mol):

| isomer | relative enthalpy (kJ/mol) |
| --- | --- |
| CC[C@@H](C(=O)[C@]1(C#N)CS1)c1nc(NN)c[nH]1 | 165 |
| CCO[C@@H](Sc1cccnn1)c1[nH]cnc1N | 121 |
| C[C@@H](c1nc(N)c[nH]1)[C@@H]1NCc2oncc2S1 | 118 |
| COc1nc(N(C)c2ccccc2NN)ns1 | 111 |
| O=C(Nc1ncccn1)[C@@]12CCN[C@@H]1SNC2 | 0 |

C9H15N5OS (±1.1 kJ/mol):

| isomer | relative enthalpy (kJ/mol) |
| --- | --- |
| C[C@@]12CC[C@@]1(NN)C[C@H](Oc1nnns1)C2 | 119 |
| C[C@@]12CC[C@@]1(NN)C[C@@H](Oc1nnns1)C2 | 118 |
| C[C@@]12CC[C@]1(NN)C[C@H](Oc1nnns1)C2 | 2 |
| C[C@@]12CC[C@]1(NN)C[C@@H](Oc1nnns1)C2 | 0 |

C4H8N2O2 (±0.8 kJ/mol):

| isomer | relative enthalpy (kJ/mol) |
| --- | --- |
| CO[C@@H]1N[C@@H]1C(N)=O | 5 |
| CO[C@@H]1N[C@H]1C(N)=O | 0 |

C4H7F2NO (±0.8 kJ/mol):

| isomer | relative enthalpy (kJ/mol) |
| --- | --- |
| CO/C=N\CC(F)F | 17 |
| CO/C=N/CC(F)F | 0 |

C14H18N4O4S (±4 kJ/mol):

| isomer | relative enthalpy (kJ/mol) |
| --- | --- |
| CCOc1cnnnc1C#CN(C(C)=O)[C@@H](O)[C@@H]1OCCCS1 | 253 |
| CO[C@@]1([N+](=O)[O-])CCN(/C=C/S)[C@@H](/C=N/c2cccnc2O)C1 | 231 |
| CC(=O)c1ccc(N(C)CS(=O)(=O)c2ncc(N(C)C)o2)cn1 | 18 |
| C[C@@H](c1ccncc1)[C@@H]([C@@H](NO)Oc1ccccn1)S(N)(=O)=O | 0 |

C10H12ClN7O4 (±1.3 kJ/mol):

| isomer | relative enthalpy (kJ/mol) |
| --- | --- |
| C[C@@]1(NO)C[C@H](C(=O)O)C[C@@]1(Cl)C(=O)N(C#N)c1nnn[nH]1 | 25 |
| C[C@@]1(NO)C[C@@H](C(=O)O)C[C@@]1(Cl)C(=O)N(C#N)c1nnn[nH]1 | 21 |
| C[C@@]1(NO)C[C@@H](C(=O)O)C[C@]1(Cl)C(=O)N(C#N)c1nnn[nH]1 | 18 |
| C[C@@]1(NO)C[C@H](C(=O)O)C[C@]1(Cl)C(=O)N(C#N)c1nnn[nH]1 | 0 |

C13H16N6O2S (±1.3 kJ/mol):

| isomer | relative enthalpy (kJ/mol) |
| --- | --- |
| CO[C@@H]1[C@@H]2NCCC[C@H]2[C@H]1C(=O)Nc1nncc2nsnc12 | 31 |
| CO[C@@H]1[C@H]2NCCC[C@@H]2[C@@H]1C(=O)Nc1nncc2nsnc12 | 22 |
| CO[C@@H]1[C@@H]2NCCC[C@@H]2[C@H]1C(=O)Nc1nncc2nsnc12 | 4 |
| CO[C@@H]1[C@@H]2NCCC[C@@H]2[C@@H]1C(=O)Nc1nncc2nsnc12 | 0 |

C17H19N3O3 (±1.4 kJ/mol):

| isomer | relative enthalpy (kJ/mol) |
| --- | --- |
| C(=N/c1cccc2cocc12)/[C@@H]1C[C@@H]2NCN[C@@H]3OCO[C@@]23C1 | 48 |
| C(=N\c1cccc2cocc12)/[C@@H]1C[C@@H]2NCN[C@@H]3OCO[C@@]23C1 | 27 |
| C(=N/c1cccc2cocc12)/[C@@H]1C[C@@H]2NCN[C@H]3OCO[C@@]23C1 | 0 |